Tautomeric equilibria, computed (isolated molecules, 298.15 K, ±0.4 kcal/mol):

| tautomer A | tautomer B | ΔH (A to B) (kcal/mol) | ΔG (A to B) (kcal/mol) |
| --- | --- | --- | --- |
| C=C(O)c1nc(-c2ccccc2)co1 | CC(=O)c1nc(-c2ccccc2)co1 | -7.3 | -8.2 |
| CNC1=CC(=S)CC=C1 | CNc1cccc(S)c1 | -17.3 | -16.9 |
| CNC1=CC(=S)C=CC1 | CNc1cccc(S)c1 | -15.7 | -15.8 |
| CN=C1CC=CC(=S)C1 | CNc1cccc(S)c1 | -25.7 | -25.3 |
| CN=C1C=CCC(S)=C1 | CNc1cccc(S)c1 | -21.9 | -21.9 |
| NN1CCC(Cl)C=C1O | NN1CCC(Cl)CC1=O | -18.8 | -19.9 |
| CC(C)C(C)N=C(O)c1ccccc1 | CC(C)C(C)NC(=O)c1ccccc1 | -13.4 | -13.6 |
| C=C(O)Oc1ccc2ccc(F)cc2n1 | CC(=O)Oc1ccc2ccc(F)cc2n1 | -19.7 | -20.8 |
| CC#CCC=CC(=N)O | CC#CCC=CC(N)=O | -10.8 | -12.1 |
| CC#CC(CC)=NO | CC#CC(CC)N=O | 19.0 | 18.6 |
| CCC1=C(O)OCC1 | CCC1CCOC1=O | -24.4 | -23.5 |